**Conformers (calculated, gas phase, atoms numbered as in the SMILES, hydrogens last, from a machine-learned potential, ±0.1 kcal/mol)**

C[C@]1([Si](C)(C)C)N[C@@H](C(F)(F)F)C[C@H]1C(=O)O

conformer: shape, ΔE (kcal/mol)
1: C1-C2-Si3-C4 -178°; N7-C8-C9-F10 -60°; C13-C14-C15-O16 21°; C14-C15-O17-H35 -177°, 0.00
2: C1-C2-Si3-C4 -63°; N7-C8-C9-F10 -179°; C13-C14-C15-O16 -161°; C14-C15-O17-H35 179°, 1.22
3: C1-C2-Si3-C4 -46°; N7-C8-C9-F10 -179°; C13-C14-C15-O16 -119°; C14-C15-O17-H35 10°; hydrogen bond O17-H···N7 1.96 Å, 1.33
4: C1-C2-Si3-C4 -62°; N7-C8-C9-F10 178°; C13-C14-C15-O16 25°; C14-C15-O17-H35 -178°, 2.06
5: C1-C2-Si3-C4 49°; N7-C8-C9-F10 -179°; C13-C14-C15-O16 18°; C14-C15-O17-H35 -180°, 2.40

C[C@]1([Si](C)(C)C)N[C@@H](C(F)(F)F)C[C@@H]1C(=O)O

1: C1-C2-Si3-C4 176°; N7-C8-C9-F10 60°; C13-C14-C15-O16 -33°; C14-C15-O17-H35 178°, 0.00
2: C1-C2-Si3-C4 35°; N7-C8-C9-F10 66°; C13-C14-C15-O16 166°; C14-C15-O17-H35 -179°, 1.60
3: C1-C2-Si3-C4 -178°; N7-C8-C9-F10 -60°; C13-C14-C15-O16 -23°; C14-C15-O17-H35 -1°, 5.41
4: C1-C2-Si3-C4 -169°; N7-C8-C9-F10 174°; C13-C14-C15-O16 -22°; C14-C15-O17-H35 -1°, 6.19

C[C@]12[C@H](Br)CN[C@H]1CCN2CN

1: C9-N10-C11-N12 68°; N10-C11-N12-H27 -174°, 0.00
2: C9-N10-C11-N12 169°; N10-C11-N12-H27 -72°, 0.19
3: C9-N10-C11-N12 169°; N10-C11-N12-H27 -53°, 0.46
4: C9-N10-C11-N12 169°; N10-C11-N12-H27 -53°, 1.18
5: C9-N10-C11-N12 -66°; N10-C11-N12-H27 -49°, 1.51

C[C@]12[C@@H](Br)CN[C@@H]1CCN2CN

1: C9-N10-C11-N12 -178°; N10-C11-N12-H27 -61°, 0.00
2: C9-N10-C11-N12 -178°; N10-C11-N12-H27 -60°, 0.58
3: C9-N10-C11-N12 72°; N10-C11-N12-H27 50°, 0.75
4: C9-N10-C11-N12 69°; N10-C11-N12-H27 -176°, 1.06
5: C9-N10-C11-N12 175°; N10-C11-N12-H27 70°, 1.24